Computed acidities of CNC(=O)C(COC(C)=O)C(=O)O (isolated molecules, 298.15 K, ±0.02 eV)

| ion formed | atom | deprotonation enthalpy (eV) |
| --- | --- | --- |
| CNC(=O)C(COC(C)=O)C(=O)[O-] | O | 14.255 |
| CNC(=O)[C-](COC(C)=O)C(=O)O | C | 14.424 |
| C[N-]C(=O)C(COC(C)=O)C(=O)O | N | 14.533 |
| [CH2-]C(=O)OCC(C(=O)O)C(=O)NC | C | 15.102 |